## Calculated isomers of C9H9BrO (isolated molecules, 298.15 K, ±0.2 kcal/mol)

isomer: ΔH relative to the lowest isomer listed (kcal/mol)
Br/C=C(/c1ccco1)C1CC1: 0.0
Br/C=C(\c1ccco1)C1CC1: 1.2